Computed enthalpies of isomers of C13H21N3O (isolated molecules, 298.15 K, ±0.3 kcal/mol)

isomer	enthalpy above the lowest of these (kcal/mol)
c1noc2c1C[C@H](CCC[C@@H]1CCCN1)NC2	0.2
c1noc2c1C[C@H](CCC[C@H]1CCCN1)NC2	0.0